Enthalpies of homolysis, computed (gas phase, 298.15 K, from a machine-learned potential, ±0.5 kcal/mol):

OC1CCC(C(F)F)N1:

| bond | radicals formed | enthalpy of homolysis (kcal/mol) |
| --- | --- | --- |
| C-C | OC1CC[CH]N1 + F[CH]F | 89.6 |
| C-H | OC1CC[C](C(F)F)N1 + [H] | 93.0 |
| C-O | [OH] + FC(F)C1CC[CH]N1 | 94.3 |
| C-H | O[C]1CCC(C(F)F)N1 + [H] | 94.9 |
| C-H | OC1C[CH]C(C(F)F)N1 + [H] | 99.2 |
| N-H | OC1CCC(C(F)F)[N]1 + [H] | 99.2 |
| C-H | OC1[CH]CC(C(F)F)N1 + [H] | 99.5 |
| C-H | OC1CCC([C](F)F)N1 + [H] | 102.8 |
| O-H | [O]C1CCC(C(F)F)N1 + [H] | 105.4 |
| C-F | OC1CCC([CH]F)N1 + [F] | 122.5 |

OC1CCC(S)CC1O:

| bond | radicals formed | enthalpy of homolysis (kcal/mol) |
| --- | --- | --- |
| C-S | OC1C[CH]CCC1O + [SH] | 74.6 |
| S-H | OC1CCC([S])CC1O + [H] | 87.6 |
| C-H | OC1CC[C](S)CC1O + [H] | 93.2 |
| C-H | O[C]1CCC(S)CC1O + [H] | 93.9 |
| C-H | O[C]1CC(S)CCC1O + [H] | 94.3 |
| C-O | OC1[CH]CC(S)CC1 + [OH] | 98.2 |
| C-O | [OH] + OC1[CH]CCC(S)C1 | 98.3 |
| C-H | OC1C[CH]C(S)CC1O + [H] | 98.8 |
| C-H | OC1[CH]CC(S)CC1O + [H] | 100.2 |
| C-H | OC1[CH]C(S)CCC1O + [H] | 101.0 |
| O-H | [O]C1CCC(S)CC1O + [H] | 105.9 |
| O-H | [O]C1CC(S)CCC1O + [H] | 105.9 |

OC1CCCC1C(F)F:

| bond | radicals formed | enthalpy of homolysis (kcal/mol) |
| --- | --- | --- |
| C-H | O[C]1CCCC1C(F)F + [H] | 92.2 |
| C-O | [OH] + FC(F)C1[CH]CCC1 | 93.2 |
| C-C | OC1[CH]CCC1 + F[CH]F | 93.5 |
| C-H | OC1CC[CH]C1C(F)F + [H] | 96.9 |
| C-H | OC1C[CH]CC1C(F)F + [H] | 96.9 |
| C-H | OC1[CH]CCC1C(F)F + [H] | 97.6 |
| C-H | OC1CCC[C]1C(F)F + [H] | 97.8 |
| C-H | OC1CCCC1[C](F)F + [H] | 101.6 |
| O-H | [O]C1CCCC1C(F)F + [H] | 105.6 |
| C-F | OC1CCCC1[CH]F + [F] | 121.7 |

OC1CCCCCC1:

| bond | radicals formed | enthalpy of homolysis (kcal/mol) |
| --- | --- | --- |
| C-H | O[C]1CCCCCC1 + [H] | 92.3 |
| C-O | [OH] + [CH]1CCCCCC1 | 93.2 |
| C-H | OC1C[CH]CCCC1 + [H] | 96.1 |
| C-H | OC1CC[CH]CCC1 + [H] | 96.2 |
| C-H | OC1[CH]CCCCC1 + [H] | 97.1 |
| O-H | [O]C1CCCCCC1 + [H] | 105.3 |